Computed acidities (gas phase, 298.15 K, machine-learned potential, ±2 kJ/mol)

**CS(=O)(=O)COC(=O)C(N)CO**

ion formed	atom	deprotonation enthalpy (kJ/mol)
CS(=O)(=O)COC(=O)[C-](N)CO	C	1460.8
CS(=O)(=O)COC(=O)C(N)C[O-]	O	1466.9
[CH2-]S(=O)(=O)COC(=O)C(N)CO	C	1473.1
CS(=O)(=O)[CH-]OC(=O)C(N)CO	C	1492.0
CS(=O)(=O)COC(=O)C([NH-])CO	N	1514.6

**CS(=O)(=O)COC(=O)C(N)Cc1ccccc1**

ion formed	atom	deprotonation enthalpy (kJ/mol)
CS(=O)(=O)COC(=O)[C-](N)Cc1ccccc1	C	1475.2
[CH2-]S(=O)(=O)COC(=O)C(N)Cc1ccccc1	C	1486.1
CS(=O)(=O)[CH-]OC(=O)C(N)Cc1ccccc1	C	1495.7
CS(=O)(=O)COC(=O)C([NH-])Cc1ccccc1	N	1531.6

**CS(=O)(=O)COC(=O)C(N)Cl**

ion formed	atom	deprotonation enthalpy (kJ/mol)
CS(=O)(=O)COC(=O)[C-](N)Cl	C	1463.5
CS(=O)(=O)[CH-]OC(=O)C(N)Cl	C	1494.3
[CH2-]S(=O)(=O)COC(=O)C(N)Cl	C	1494.7

**CS(=O)(=O)COC(=O)C(N)N**

ion formed	atom	deprotonation enthalpy (kJ/mol)
CS(=O)(=O)COC(=O)[C-](N)N	C	1480.8
[CH2-]S(=O)(=O)COC(=O)C(N)N	C	1484.5
CS(=O)(=O)[CH-]OC(=O)C(N)N	C	1499.7
CS(=O)(=O)COC(=O)C([NH-])N	N	1526.8

**CS(=O)(=O)COC(=O)C(N)S**

ion formed	atom	deprotonation enthalpy (kJ/mol)
CS(=O)(=O)COC(=O)C(N)[S-]	S	1388.0
CS(=O)(=O)COC(=O)[C-](N)S	C	1443.0
CS(=O)(=O)[CH-]OC(=O)C(N)S	C	1493.6
[CH2-]S(=O)(=O)COC(=O)C(N)S	C	1498.1

**CS(=O)(=O)COC(=O)C(N)[N+](=O)[O-]**

ion formed	atom	deprotonation enthalpy (kJ/mol)
CS(=O)(=O)COC(=O)[C-](N)[N+](=O)[O-]	C	1367.3
[CH2-]S(=O)(=O)COC(=O)C(N)[N+](=O)[O-]	C	1463.3
CS(=O)(=O)[CH-]OC(=O)C(N)[N+](=O)[O-]	C	1478.2